Conformers (calculated, isolated molecules, atoms numbered as in the SMILES, hydrogens last, ±0.1 kcal/mol)

**NN(C[C@@H](C=O)c1nnns1)C(=O)O**

conformer: shape | ΔE (kcal/mol)
1: H15-N1-N2-C3 -50°; N1-N2-C3-C4 98°; N2-C3-C4-C5 150°; C3-C4-C5-O6 135°; C3-C4-C7-N8 38°; hydrogen bond N1-H···N8 2.11 Å | 0.00
2: H15-N1-N2-C3 50°; N1-N2-C3-C4 -103°; N2-C3-C4-C5 70°; C3-C4-C5-O6 -11°; C3-C4-C7-N8 -92°; hydrogen bond N1-H···O6 2.09 Å | 1.53
3: H15-N1-N2-C3 109°; N1-N2-C3-C4 -62°; N2-C3-C4-C5 180°; C3-C4-C5-O6 -5°; C3-C4-C7-N8 83° | 2.59
4: H15-N1-N2-C3 52°; N1-N2-C3-C4 103°; N2-C3-C4-C5 -67°; C3-C4-C5-O6 1°; C3-C4-C7-N8 116°; hydrogen bond N1-H···O6 2.17 Å | 4.00

**NN(CCO)c1c(Br)ncn1B(O)O**

1: H15-N1-N2-C3 74°; N1-N2-C3-C4 -65°; N2-C3-C4-O5 -50°; C3-C4-O5-H21 -67°; N1-N2-C6-C7 -64° | 0.00
2: H15-N1-N2-C3 63°; N1-N2-C3-C4 163°; N2-C3-C4-O5 -61°; C3-C4-O5-H21 51°; N1-N2-C6-C7 109° | 0.57
3: H15-N1-N2-C3 55°; N1-N2-C3-C4 78°; N2-C3-C4-O5 -64°; C3-C4-O5-H21 -76°; N1-N2-C6-C7 73°; hydrogen bond N1-H···O5 2.24 Å | 0.61
4: H15-N1-N2-C3 44°; N1-N2-C3-C4 77°; N2-C3-C4-O5 58°; C3-C4-O5-H21 180°; N1-N2-C6-C7 77°; hydrogen bond O14-H···O5 2.06 Å | 4.11
5: H15-N1-N2-C3 -96°; N1-N2-C3-C4 -74°; N2-C3-C4-O5 176°; C3-C4-O5-H21 66°; N1-N2-C6-C7 -98°; hydrogen bond N1-H···O13 2.27 Å | 9.95

**NN(CCO)c1cccc(C(F)(F)F)n1**

1: H16-N1-N2-C3 73°; N1-N2-C3-C4 81°; N2-C3-C4-O5 -60°; C3-C4-O5-H22 169°; N1-N2-C6-C7 16°; hydrogen bond N1-H···O5 2.19 Å | 0.00
2: H16-N1-N2-C3 54°; N1-N2-C3-C4 -66°; N2-C3-C4-O5 -50°; C3-C4-O5-H22 -39°; N1-N2-C6-C7 -24°; hydrogen bond O5-H···N15 2.22 Å | 0.94
3: H16-N1-N2-C3 -142°; N1-N2-C3-C4 83°; N2-C3-C4-O5 62°; C3-C4-O5-H22 -59°; N1-N2-C6-C7 -179° | 1.87
4: H16-N1-N2-C3 104°; N1-N2-C3-C4 66°; N2-C3-C4-O5 -71°; C3-C4-O5-H22 38°; N1-N2-C6-C7 -168°; hydrogen bond N1-H···N15 2.03 Å | 1.88

**NN(CNc1nc2c([nH]1)NC[C@@]2(NO)C(F)F)c1ccccc1**

1: H24-N1-N2-C3 -36°; N1-N2-C3-N4 63°; N2-C3-N4-C5 86°; C3-N4-C5-N6 72°; C11-C12-N13-O14 42° | 0.00
2: H24-N1-N2-C3 39°; N1-N2-C3-N4 -94°; N2-C3-N4-C5 70°; C3-N4-C5-N6 -1°; C11-C12-N13-O14 -178°; hydrogen bond N1-H···N6 2.05 Å | 0.13
3: H24-N1-N2-C3 57°; N1-N2-C3-N4 59°; N2-C3-N4-C5 78°; C3-N4-C5-N6 143°; C11-C12-N13-O14 39° | 1.08
4: H24-N1-N2-C3 76°; N1-N2-C3-N4 68°; N2-C3-N4-C5 -173°; C3-N4-C5-N6 1°; C11-C12-N13-O14 -49° | 1.84
5: H24-N1-N2-C3 -58°; N1-N2-C3-N4 59°; N2-C3-N4-C5 78°; C3-N4-C5-N6 137°; C11-C12-N13-O14 -58° | 2.37